# Computed proton affinities (isolated molecules, 298.15 K, machine-learned potential, ±0.5 kcal/mol)

## CC(=O)NC1NC1Oc1ccccc1

ion formed: atom; proton affinity (kcal/mol)
CC(=O)NC1[NH2+]C1Oc1ccccc1: N; 222.9
CC(=[OH+])NC1NC1Oc1ccccc1: O; 220.2

## NC(=O)c1cccc(OCO)c1

NC(=[OH+])c1cccc(OCO)c1: O; 216.1
NC(=O)c1cccc(OC[OH2+])c1: O; 187.1
NC(=O)c1cccc([OH+]CO)c1: O; 186.4

## CCC(N)C(=O)NCC(N)=O

CCC([NH3+])C(=O)NCC(N)=O: N; 227.3
CCC(N)C(=[OH+])NCC(N)=O: O; 225.5